# Calculated vibrations (isolated molecules, harmonic)

## N#C[C@@](O)(CCO)C[N+](=O)[O-], C5H8N2O4

Harmonic vibrations (cm^-1): 32, 45, 93, 116, 160, 178, 231, 276, 297, 315, 354, 384, 452, 500, 578, 592, 614, 616, 716, 787, 869, 919, 939, 964, 1035, 1089, 1109, 1146, 1164, 1254, 1259, 1300, 1330, 1339, 1387, 1410, 1419, 1466, 1471, 1480, 1533, 1618, 2285, 3030, 3061, 3077, 3101, 3120, 3201, 3733, 3858
Zero-point energy: 378.6 kJ/mol
Entropy at 298.15 K (vibrations below 60 cm^-1 counted as 60): 439.9 J/(mol K)
Rotational constants (GHz): 1.529, 0.827, 0.737

## N#C[C@@](O)(CCO)c1ccc(Cl)cc1, C10H10ClNO2

Harmonic vibrations (cm^-1): 32, 50, 65, 110, 153, 160, 200, 235, 267, 278, 323, 336, 376, 404, 414, 449, 480, 520, 546, 589, 624, 640, 670, 730, 748, 838, 849, 880, 936, 953, 971, 990, 999, 1036, 1103, 1116, 1122, 1133, 1146, 1198, 1225, 1243, 1276, 1306, 1323, 1332, 1374, 1428, 1448, 1464, 1473, 1531, 1532, 1624, 1648, 2277, 3035, 3058, 3083, 3115, 3179, 3210, 3216, 3230, 3696, 3862
Zero-point energy: 483.6 kJ/mol
Entropy at 298.15 K (vibrations below 60 cm^-1 counted as 60): 481.4 J/(mol K)
Rotational constants (GHz): 1.574, 0.279, 0.264

## N#C[C@@](O)(CCl)[C@@H]1CO1, C5H6ClNO2

Harmonic vibrations (cm^-1): 71, 93, 142, 155, 214, 280, 284, 364, 436, 466, 511, 575, 644, 714, 817, 836, 891, 927, 1008, 1062, 1094, 1126, 1168, 1178, 1190, 1250, 1280, 1315, 1387, 1446, 1489, 1528, 2288, 3106, 3131, 3176, 3182, 3232, 3728
Zero-point energy: 285.8 kJ/mol
Entropy at 298.15 K (vibrations below 60 cm^-1 counted as 60): 394.6 J/(mol K)
Rotational constants (GHz): 1.761, 1.160, 0.909

## N#C[C@@](O)(CCl)[C@H]1CO1, C5H6ClNO2

Harmonic vibrations (cm^-1): 72, 97, 134, 158, 214, 274, 297, 372, 432, 495, 506, 578, 632, 718, 814, 832, 876, 934, 996, 1066, 1103, 1152, 1166, 1174, 1190, 1232, 1282, 1310, 1395, 1450, 1484, 1531, 2299, 3097, 3135, 3172, 3182, 3238, 3711
Zero-point energy: 285.9 kJ/mol
Entropy at 298.15 K (vibrations below 60 cm^-1 counted as 60): 393.9 J/(mol K)
Rotational constants (GHz): 1.812, 1.121, 0.907

## N#C[C@@](O)(CCl)CC1CC1, C7H10ClNO

Harmonic vibrations (cm^-1): 60, 88, 100, 115, 162, 210, 229, 287, 329, 393, 414, 427, 450, 592, 634, 709, 783, 794, 822, 847, 891, 915, 950, 997, 1051, 1068, 1083, 1091, 1134, 1152, 1196, 1206, 1229, 1250, 1298, 1311, 1342, 1388, 1437, 1474, 1474, 1491, 1521, 2286, 3048, 3099, 3102, 3141, 3150, 3164, 3178, 3229, 3244, 3775
Zero-point energy: 423.5 kJ/mol
Entropy at 298.15 K (vibrations below 60 cm^-1 counted as 60): 427.8 J/(mol K)
Rotational constants (GHz): 1.693, 0.713, 0.640

## N#C[C@@](O)(CCl)C[C@@H]1CO1, C6H8ClNO2

Harmonic vibrations (cm^-1): 59, 89, 110, 121, 176, 208, 230, 340, 365, 391, 402, 478, 515, 590, 637, 717, 786, 816, 871, 888, 939, 963, 1048, 1086, 1106, 1125, 1164, 1175, 1189, 1248, 1286, 1300, 1315, 1333, 1440, 1456, 1474, 1488, 1534, 2285, 3056, 3104, 3117, 3123, 3158, 3173, 3223, 3716
Zero-point energy: 361.3 kJ/mol
Entropy at 298.15 K (vibrations below 60 cm^-1 counted as 60): 420.7 J/(mol K)
Rotational constants (GHz): 1.884, 0.704, 0.655